Tautomeric equilibria, calculated (isolated molecules, 298.15 K, ±0.7 kcal/mol)

| tautomer A | tautomer B | ΔH (A to B) (kcal/mol) | ΔG (A to B) (kcal/mol) |
| --- | --- | --- | --- |
| Sc1cccc(CCCc2ccccc2)c1 | S=C1C=C(CCCc2ccccc2)C=CC1 | 23.3 | 23.4 |
| Sc1cccc(CCCc2ccccc2)c1 | S=C1C=CC=C(CCCc2ccccc2)C1 | 23.8 | 23.9 |
| Sc1cccc(CCCc2ccccc2)c1 | S=C1C=CCC(=CCCc2ccccc2)C1 | 27.8 | 28.2 |
| Sc1cccc(CCCc2ccccc2)c1 | SC1=CC(=CCCc2ccccc2)CC=C1 | 27.8 | 27.4 |